## Computed bond dissociation enthalpies of CN(C)CNS(=O)(=O)CN(C)C (gas phase, 298.15 K, ±0.5 kcal/mol)

| bond | radicals formed | bond dissociation enthalpy (kcal/mol) |
| --- | --- | --- |
| C-N | [CH3] (methyl radical) + C[N]CNS(=O)(=O)CN(C)C | 79.0 |
| C-N | C[N]C + [CH2]NS(=O)(=O)CN(C)C | 78.9 |
| C-N | [CH2]N(C)C + CN(C)CS([NH])(=O)=O | 85.7 |
| N-S | CN(C)C[NH] + CN(C)C[S](=O)=O | 68.2 |
| C-S | CN(C)CN[S](=O)=O + [CH2]N(C)C | 67.2 |
| C-N | [CH2]S(=O)(=O)NCN(C)C + C[N]C | 83.1 |
| C-N | C[N]CS(=O)(=O)NCN(C)C + [CH3] (methyl radical) | 79.1 |
| C-H | [CH2]N(C)CNS(=O)(=O)CN(C)C + [H] (hydrogen atom) | 94.5 |
| C-H | CN(C)[CH]NS(=O)(=O)CN(C)C + [H] (hydrogen atom) | 92.1 |
| N-H | CN(C)C[N]S(=O)(=O)CN(C)C + [H] (hydrogen atom) | 103.1 |
| C-H | CN(C)[CH]S(=O)(=O)NCN(C)C + [H] (hydrogen atom) | 92.5 |
| C-H | [CH2]N(C)CS(=O)(=O)NCN(C)C + [H] (hydrogen atom) | 94.3 |